**Computed vibrations of CN[C@@H]1C[C@H]2CCCCSC[C@@H]2C[C@H]1Br, C12H22BrNS (gas phase, harmonic)**

Harmonic vibrations (cm^-1): 45, 47, 73, 112, 137, 147, 173, 179, 204, 243, 252, 270, 287, 311, 323, 344, 363, 380, 435, 450, 490, 508, 546, 663, 668, 721, 743, 767, 799, 815, 842, 860, 866, 892, 940, 947, 974, 995, 1022, 1029, 1056, 1079, 1096, 1105, 1114, 1128, 1135, 1137, 1156, 1170, 1181, 1200, 1202, 1228, 1236, 1251, 1274, 1288, 1290, 1305, 1325, 1336, 1345, 1352, 1365, 1374, 1383, 1389, 1393, 1396, 1402, 1416, 1459, 1461, 1463, 1476, 1486, 1488, 1495, 1502, 1506, 1510, 1529, 2964, 2974, 3000, 3019, 3021, 3026, 3028, 3031, 3038, 3043, 3044, 3066, 3071, 3079, 3082, 3085, 3087, 3090, 3094, 3097, 3127, 3517
Zero-point energy: 207.2 kcal/mol
Entropy at 298.15 K (vibrations below 60 cm^-1 counted as 60): 526.0 J/(mol K)
Rotational constants (GHz): 0.584, 0.253, 0.200